Electron affinities of radicals, computed (isolated molecules, 298.15 K, from a machine-learned potential, ±1.8 kJ/mol)

| radical | anion | electron affinity (kJ/mol) |
| --- | --- | --- |
| C=NC(=O)[CH]F | C=NC(=O)[CH-]F | 208 |